**Proton affinities of CC(=O)OCC1CC1 (calculated, gas phase, 298.15 K, machine-learned potential, ±0.5 kcal/mol)**

{"ion_formed": "CC(=[OH+])OCC1CC1", "atom": "O", "proton_affinity_kcal_per_mol": 200.9}
{"ion_formed": "CC(=O)[OH+]CC1CC1", "atom": "O", "proton_affinity_kcal_per_mol": 184.0}